Conformers of C1C[C@H]2[C@H](CN1)CNCO[C@@H]1CCN[C@@H]21 (calculated, gas phase, atoms numbered as in the SMILES, hydrogens last, ±0.004 eV)

conformer: shape, energy above the lowest (eV)
1: C15 on C3 equatorial; C7 on C4 equatorial, 0.000
2: C15 on C3 equatorial; C7 on C4 equatorial, 0.149
3: C15 on C3 equatorial; C7 on C4 equatorial, 0.154
4: differs in other angles, 0.209